## Torsional energies of CC(C)[C@@H]1CCO1, calculated (gas phase, the rest relaxed at each angle, atoms numbered as in the SMILES, hydrogens last, ±0.1 kcal/mol)

C1-C2-C4-C5 angle (degrees)	energy (kcal/mol)
0	4.9
30	1.8
60	1.0
90	4.3
120	5.9
150	2.3
180	1.1
210	3.6
240	4.8
270	1.1
300	0.3
330	4.0